## Calculated bond strengths of CCN(C)C(=O)CSC (isolated molecules, 298.15 K, from a machine-learned potential, ±2 kJ/mol)

bond: radicals formed; bond dissociation enthalpy (kJ/mol)
C-H: [CH2]CN(C)C(=O)CSC + hydrogen atom, [H]; 426.6
C-H: [CH2]SCC(=O)N(C)CC + hydrogen atom, [H]; 394.7
C-H: C[CH]N(C)C(=O)CSC + hydrogen atom, [H]; 390.2
C-H: [CH2]N(CC)C(=O)CSC + hydrogen atom, [H]; 387.4
C-N: CC[N]C + CSC[C]=O; 380.9
C-N: ethyl radical, [CH2]C + C[N]C(=O)CSC; 373.3
C-N: CC[N]C(=O)CSC + methyl radical, [CH3]; 371.5
C-H: CCN(C)C(=O)[CH]SC + hydrogen atom, [H]; 367.9
C-C: methyl radical, [CH3] + [CH2]N(C)C(=O)CSC; 346.9
C-C: CCN(C)[C]=O + [CH2]SC; 326.3
C-S: CCN(C)C(=O)C[S] + methyl radical, [CH3]; 314.9
C-S: [CH2]C(=O)N(C)CC + C[S]; 294.2